Conformers, calculated (isolated molecules, atoms numbered as in the SMILES, hydrogens last, machine-learned potential, ±0.004 eV)

**NC(=O)[C@H]1CCCC[C@H]1c1ccccc1**

conformer,shape,relative energy (eV)
1,H16-N1-C2-O3 -162°; N1-C2-C4-C5 127°; C8-C9-C10-C11 -146°; C2 on C4 axial; C10 on C9 equatorial,0.000
2,H16-N1-C2-O3 -163°; N1-C2-C4-C5 126°; C8-C9-C10-C11 -141°; C2 on C4 axial; C10 on C9 equatorial,0.001
3,H16-N1-C2-O3 165°; N1-C2-C4-C5 -17°; C8-C9-C10-C11 -136°; C2 on C4 equatorial; C10 on C9 axial,0.126
4,H16-N1-C2-O3 167°; N1-C2-C4-C5 -69°; C8-C9-C10-C11 26°; C2 on C4 axial; C10 on C9 equatorial,0.225

**NC(=O)[C@H]1CCCC[C@@H]1c1ccccc1**

conformer,shape,relative energy (eV)
1,H16-N1-C2-O3 -13°; N1-C2-C4-C5 130°; C8-C9-C10-C11 -53°; C2 on C4 equatorial; C10 on C9 equatorial,0.000
2,H16-N1-C2-O3 158°; N1-C2-C4-C5 -105°; C8-C9-C10-C11 -84°; C2 on C4 equatorial; C10 on C9 equatorial,0.078
3,H16-N1-C2-O3 -169°; N1-C2-C4-C5 52°; C8-C9-C10-C11 173°; C2 on C4 axial; C10 on C9 axial,0.216
4,H16-N1-C2-O3 -166°; N1-C2-C4-C5 161°; C8-C9-C10-C11 -64°,0.249

**N[C@H]1CCCC[C@@H]1C(F)(F)F**

conformer,shape,relative energy (eV)
1,H12-N1-C2-C3 53°; C6-C7-C8-F9 174°; N1 on C2 equatorial; C8 on C7 equatorial,0.000
2,H12-N1-C2-C3 171°; C6-C7-C8-F9 -65°; N1 on C2 axial; C8 on C7 axial,0.085
3,H12-N1-C2-C3 -64°; C6-C7-C8-F9 57°; N1 on C2 axial; C8 on C7 axial,0.124
4,H12-N1-C2-C3 179°; C6-C7-C8-F9 62°,0.176
5,H12-N1-C2-C3 -58°; C6-C7-C8-F9 -178°,0.234

**N[C@H]1CCCC[C@@H]1C=O**

conformer,shape,relative energy (eV)
1,H10-N1-C2-C3 168°; C6-C7-C8-O9 -118°; N1 on C2 equatorial; C8 on C7 equatorial,0.000
2,H10-N1-C2-C3 178°; C6-C7-C8-O9 -119°; N1 on C2 equatorial; C8 on C7 equatorial,0.043
3,H10-N1-C2-C3 164°; C6-C7-C8-O9 -12°; N1 on C2 equatorial; C8 on C7 equatorial,0.093
4,H10-N1-C2-C3 56°; C6-C7-C8-O9 -133°; N1 on C2 axial; C8 on C7 axial,0.111
5,H10-N1-C2-C3 -66°; C6-C7-C8-O9 -7°; N1 on C2 equatorial; C8 on C7 equatorial,0.129

**N[C@H]1CCCC[C@H]1Cc1ccccc1**

conformer,shape,relative energy (eV)
1,H15-N1-C2-C3 165°; C6-C7-C8-C9 -179°; C7-C8-C9-C10 -115°; N1 on C2 axial; C8 on C7 equatorial,0.000
2,H15-N1-C2-C3 -74°; C6-C7-C8-C9 -179°; C7-C8-C9-C10 65°; N1 on C2 axial; C8 on C7 equatorial,0.027
3,H15-N1-C2-C3 -68°; C6-C7-C8-C9 -67°; C7-C8-C9-C10 -75°; N1 on C2 axial; C8 on C7 equatorial,0.038
4,H15-N1-C2-C3 -63°; C6-C7-C8-C9 64°; C7-C8-C9-C10 -75°; N1 on C2 axial; C8 on C7 equatorial,0.125
5,H15-N1-C2-C3 47°; C6-C7-C8-C9 41°; C7-C8-C9-C10 -84°; N1 on C2 axial; C8 on C7 equatorial,0.167

**N[C@H]1CCCC[C@@H]1Cc1ccccc1**

conformer,shape,relative energy (eV)
1,H15-N1-C2-C3 54°; C6-C7-C8-C9 -63°; C7-C8-C9-C10 -87°; N1 on C2 equatorial; C8 on C7 equatorial,0.000
2,H15-N1-C2-C3 165°; C6-C7-C8-C9 60°; C7-C8-C9-C10 -107°; N1 on C2 equatorial; C8 on C7 equatorial,0.008
3,H15-N1-C2-C3 60°; C6-C7-C8-C9 66°; C7-C8-C9-C10 -103°; N1 on C2 equatorial; C8 on C7 equatorial,0.013
4,H15-N1-C2-C3 169°; C6-C7-C8-C9 -61°; C7-C8-C9-C10 90°; N1 on C2 equatorial; C8 on C7 equatorial,0.036
5,H15-N1-C2-C3 -62°; C6-C7-C8-C9 -60°; C7-C8-C9-C10 -86°; N1 on C2 equatorial; C8 on C7 equatorial,0.053